**Calculated vibrations (isolated molecules, harmonic)**

**C#C[C@@](COC(C)=O)(C(N)=O)[C@@H]1C[C@@]1(CC(=O)N1C[C@H]1S)NO, C14H19N3O5S**

Frequencies (harmonic, cm-1): 30, 32, 48, 51, 56, 75, 82, 92, 95, 115, 122, 132, 143, 148, 174, 175, 193, 230, 234, 252, 296, 300, 319, 321, 347, 351, 376, 398, 409, 433, 444, 467, 494, 523, 533, 568, 595, 598, 624, 650, 653, 665, 669, 679, 695, 697, 751, 779, 795, 835, 842, 864, 914, 927, 934, 945, 970, 986, 998, 1003, 1013, 1035, 1041, 1064, 1071, 1075, 1083, 1103, 1109, 1124, 1134, 1138, 1154, 1166, 1179, 1228, 1244, 1260, 1296, 1299, 1320, 1328, 1370, 1382, 1399, 1416, 1422, 1428, 1450, 1478, 1480, 1486, 1493, 1495, 1507, 1511, 1651, 1710, 1751, 1812, 2180, 2626, 3032, 3065, 3074, 3118, 3125, 3141, 3142, 3144, 3149, 3153, 3182, 3230, 3250, 3460, 3476, 3513, 3596, 3674
Zero-point energy: 862 kJ/mol
Entropy at 298.15 K (vibrations below 60 cm^-1 counted as 60): 691.0 J/(mol K)
Rotational constants (GHz): 0.332, 0.206, 0.156

**C#C[C@@](COC(C)=O)(C(N)=O)[C@H]1C[C@@]1(CC(=O)N1C[C@@H]1S)NO, C14H19N3O5S**

Frequencies (harmonic, cm-1): 34, 47, 56, 60, 69, 80, 82, 103, 108, 115, 122, 125, 133, 138, 166, 176, 195, 204, 238, 256, 271, 285, 291, 302, 316, 337, 350, 354, 371, 398, 406, 422, 435, 484, 510, 552, 569, 578, 606, 614, 640, 647, 653, 668, 678, 703, 727, 749, 761, 809, 851, 904, 908, 921, 934, 953, 962, 966, 989, 993, 1002, 1028, 1055, 1071, 1075, 1087, 1094, 1106, 1111, 1128, 1144, 1146, 1161, 1171, 1176, 1218, 1242, 1260, 1282, 1295, 1319, 1330, 1353, 1358, 1383, 1390, 1395, 1420, 1424, 1470, 1483, 1484, 1489, 1500, 1507, 1512, 1623, 1748, 1778, 1783, 2171, 2665, 3052, 3056, 3095, 3122, 3125, 3135, 3135, 3156, 3156, 3162, 3173, 3226, 3232, 3459, 3461, 3600, 3738, 3835
Zero-point energy: 860 kJ/mol
Entropy at 298.15 K (vibrations below 60 cm^-1 counted as 60): 698.2 J/(mol K)
Rotational constants (GHz): 0.330, 0.219, 0.188

**C#C[C@@](COC)(N(C)C)S(=O)(=O)c1nc(Cl)sc1N(C#N)CC, C13H17ClN4O3S2**

Frequencies (harmonic, cm-1): 21, 33, 38, 48, 53, 74, 79, 86, 105, 119, 126, 141, 150, 154, 169, 177, 193, 201, 218, 226, 231, 235, 248, 263, 286, 301, 308, 321, 356, 373, 400, 405, 416, 430, 446, 451, 460, 534, 543, 555, 564, 593, 623, 641, 667, 683, 689, 696, 702, 792, 795, 862, 901, 910, 968, 1003, 1010, 1078, 1084, 1108, 1114, 1133, 1139, 1145, 1173, 1181, 1185, 1197, 1222, 1239, 1266, 1280, 1289, 1336, 1364, 1372, 1375, 1386, 1418, 1423, 1454, 1475, 1478, 1484, 1490, 1495, 1496, 1500, 1501, 1509, 1512, 1514, 1518, 1531, 1561, 2165, 2275, 3012, 3014, 3021, 3029, 3040, 3088, 3088, 3092, 3095, 3117, 3127, 3136, 3144, 3150, 3162, 3168, 3436
Zero-point energy: 786 kJ/mol
Entropy at 298.15 K (vibrations below 60 cm^-1 counted as 60): 717.5 J/(mol K)
Rotational constants (GHz): 0.278, 0.182, 0.145

**C#C[C@@H](CO[C@@]1(CN)C[C@@H](S)CCS1)[Si](C)(C)C, C13H25NOS2Si**

Frequencies (harmonic, cm-1): 14, 30, 45, 58, 84, 90, 95, 100, 124, 135, 151, 166, 176, 189, 194, 210, 214, 216, 227, 234, 256, 262, 275, 278, 299, 316, 339, 365, 392, 424, 440, 456, 468, 549, 604, 617, 649, 660, 670, 683, 697, 704, 705, 715, 741, 771, 784, 821, 859, 868, 872, 879, 880, 891, 895, 916, 924, 966, 993, 1025, 1060, 1082, 1090, 1107, 1132, 1137, 1146, 1164, 1194, 1226, 1248, 1273, 1283, 1284, 1287, 1288, 1294, 1308, 1316, 1328, 1365, 1378, 1382, 1396, 1413, 1454, 1462, 1463, 1467, 1472, 1475, 1478, 1480, 1489, 1500, 1523, 1677, 2156, 2693, 3017, 3024, 3026, 3028, 3032, 3032, 3038, 3046, 3048, 3065, 3075, 3090, 3095, 3105, 3107, 3109, 3110, 3111, 3112, 3113, 3132, 3459, 3491, 3582
Zero-point energy: 943 kJ/mol
Entropy at 298.15 K (vibrations below 60 cm^-1 counted as 60): 672.1 J/(mol K)
Rotational constants (GHz): 0.474, 0.181, 0.179

**C#C[C@@H](CO[C@]1(CN)C[C@H](S)CCS1)[Si](C)(C)C, C13H25NOS2Si**

Frequencies (harmonic, cm-1): 16, 31, 40, 45, 86, 99, 101, 103, 117, 144, 153, 156, 165, 175, 191, 204, 206, 208, 230, 246, 253, 264, 266, 269, 298, 304, 324, 377, 401, 421, 442, 463, 483, 527, 570, 607, 632, 654, 682, 690, 697, 702, 706, 727, 766, 769, 792, 844, 864, 864, 867, 870, 876, 889, 907, 912, 955, 970, 1029, 1036, 1064, 1075, 1084, 1095, 1128, 1131, 1158, 1182, 1192, 1225, 1234, 1256, 1264, 1287, 1289, 1291, 1298, 1313, 1335, 1339, 1348, 1383, 1392, 1412, 1425, 1457, 1460, 1462, 1469, 1470, 1471, 1478, 1478, 1488, 1506, 1528, 1656, 2154, 2703, 3010, 3023, 3027, 3027, 3030, 3030, 3032, 3049, 3057, 3064, 3076, 3084, 3088, 3108, 3109, 3109, 3111, 3114, 3115, 3119, 3121, 3458, 3490, 3584
Zero-point energy: 943 kJ/mol
Entropy at 298.15 K (vibrations below 60 cm^-1 counted as 60): 674.0 J/(mol K)
Rotational constants (GHz): 0.617, 0.146, 0.134

**C#C[C@@](CS)(CC=C)c1nnc(C)s1, C10H12N2S2**

Frequencies (harmonic, cm-1): 30, 53, 67, 90, 95, 99, 110, 134, 175, 195, 214, 250, 260, 293, 336, 389, 397, 424, 448, 533, 578, 613, 631, 641, 653, 665, 665, 690, 738, 796, 811, 863, 944, 945, 984, 993, 1001, 1023, 1060, 1076, 1091, 1111, 1176, 1209, 1240, 1261, 1286, 1317, 1320, 1344, 1414, 1458, 1468, 1480, 1486, 1490, 1497, 1528, 1693, 2170, 2700, 3053, 3054, 3075, 3110, 3126, 3136, 3142, 3156, 3158, 3236, 3458
Zero-point energy: 517 kJ/mol
Entropy at 298.15 K (vibrations below 60 cm^-1 counted as 60): 529.6 J/(mol K)
Rotational constants (GHz): 0.851, 0.368, 0.344